**Computed enthalpies of homolysis of CN(C)c1ccc(O)o1 (isolated molecules, 298.15 K, some bonds left out, machine-learned potential, ±0.5 kcal/mol)**

bond,radicals formed,enthalpy of homolysis (kcal/mol)
C-N,methyl radical ([CH3]) + C[N]c1ccc(O)o1,57.3
O-H,CN(C)c1ccc([O])o1 + hydrogen atom ([H]),58.0
C-H,[CH2]N(C)c1ccc(O)o1 + hydrogen atom ([H]),92.9
C-H,CN(C)c1[c]cc(O)o1 + hydrogen atom ([H]),116.5
C-O,CN(C)c1cc[c]o1 + hydroxyl radical ([OH]),117.0
C-H,CN(C)c1c[c]c(O)o1 + hydrogen atom ([H]),117.1